# Calculated electron affinities of radicals (isolated molecules, 298.15 K, machine-learned potential, ±0.02 eV)

radical: anion; electron affinity (eV)
[NH]c1ccoc1: [NH-]c1ccoc1; 1.136
[NH]Cc1cocc1Cc1ccccc1: [NH-]Cc1cocc1Cc1ccccc1; 1.235
[NH]Cc1cocc1C=O: [NH-]Cc1cocc1C=O; 1.282
[NH]Cc1cocc1N: [NH-]Cc1cocc1N; 1.318
[NH]Cc1cocc1[N+](=O)[O-]: [NH-]Cc1cocc1[N+](=O)[O-]; 1.322
[NH]c1cocc1CN: [NH-]c1cocc1CN; 1.416
[NH]c1cocc1-c1ccccc1: [NH-]c1cocc1-c1ccccc1; 1.475
[NH]c1cocc1C(F)(F)F: [NH-]c1cocc1C(F)(F)F; 1.638
NCc1cocc1[O]: NCc1cocc1[O-]; 2.004